## Calculated geometry and vibrations (gas phase, Å, at the energy minimum)

### O=C1NC(=O)[C@H](c2ccc(F)cc2)[C@H]1Cl, C10H7ClFNO2

22
O=C1NC(=O)[C@H](c2ccc(F)cc2)[C@H]1Cl
O 1.455 4.017 -0.019
C 0.923 2.988 0.289
N 0.664 2.558 1.579
C -0.055 1.376 1.670
O -0.326 0.812 2.696
C -0.456 0.983 0.250
C -0.387 -0.484 -0.060
C -1.251 -1.020 -1.013
C -1.166 -2.357 -1.383
C -0.204 -3.145 -0.780
F -0.115 -4.438 -1.127
C 0.666 -2.650 0.174
C 0.568 -1.311 0.531
C 0.443 1.864 -0.627
Cl -0.353 2.486 -2.073
H 0.959 3.077 2.392
H -1.485 1.333 0.135
H -1.996 -0.386 -1.476
H -1.828 -2.785 -2.120
H 1.394 -3.305 0.628
H 1.231 -0.920 1.290
H 1.320 1.308 -0.958

Harmonic vibrations (cm^-1): 25, 34, 58, 126, 132, 161, 218, 262, 275, 371, 398, 415, 421, 477, 514, 548, 611, 626, 636, 645, 664, 725, 731, 809, 829, 840, 861, 892, 914, 957, 976, 979, 1036, 1091, 1117, 1181, 1182, 1204, 1216, 1254, 1272, 1297, 1315, 1329, 1344, 1368, 1378, 1452, 1557, 1644, 1662, 1815, 1857, 3052, 3090, 3187, 3189, 3219, 3219, 3616
Zero-point energy: 408.4 kJ/mol
Entropy at 298.15 K (vibrations below 60 cm^-1 counted as 60): 468.6 J/(mol K)
Rotational constants (GHz): 0.992, 0.320, 0.266

### CC(C)CC(C)(C)C(F)(F)F, C8H15F3

26
CC(C)CC(C)(C)C(F)(F)F
C -2.089 0.896 0.794
C -1.148 0.773 -0.402
C -1.350 1.966 -1.330
C 0.326 0.686 0.028
C 0.907 -0.733 0.164
C 0.100 -1.618 1.113
C 1.022 -1.407 -1.204
C 2.313 -0.595 0.736
F 2.928 -1.780 0.858
F 2.309 -0.039 1.957
F 3.100 0.169 -0.034
H -1.984 0.071 1.494
H -3.128 0.929 0.464
H -1.882 1.821 1.335
H -1.415 -0.130 -0.957
H -0.744 1.875 -2.231
H -2.395 2.060 -1.627
H -1.062 2.890 -0.825
H 0.940 1.216 -0.701
H 0.443 1.215 0.977
H 0.567 -2.596 1.215
H 0.015 -1.170 2.102
H -0.902 -1.765 0.713
H 1.618 -0.808 -1.890
H 0.032 -1.537 -1.635
H 1.479 -2.391 -1.115

Harmonic vibrations (cm^-1): 52, 77, 84, 145, 213, 228, 248, 257, 266, 288, 305, 315, 343, 363, 409, 421, 440, 481, 585, 586, 642, 761, 835, 875, 897, 932, 966, 973, 980, 1016, 1032, 1099, 1131, 1171, 1188, 1194, 1208, 1234, 1275, 1311, 1326, 1359, 1376, 1404, 1407, 1410, 1425, 1431, 1492, 1495, 1497, 1504, 1504, 1510, 1518, 1522, 1530, 3026, 3030, 3033, 3039, 3049, 3052, 3083, 3098, 3105, 3111, 3127, 3131, 3132, 3134, 3135
Zero-point energy: 585.1 kJ/mol
Entropy at 298.15 K (vibrations below 60 cm^-1 counted as 60): 455.3 J/(mol K)
Rotational constants (GHz): 1.786, 0.652, 0.633

### CCO[C@]1(C(=O)Nc2cc3ncsc3nn2)CCCCCN[C@H]1C, C16H23N5O2S

47
CCO[C@]1(C(=O)Nc2cc3ncsc3nn2)CCCCCN[C@H]1C
C 4.565 -0.028 0.540
C 3.151 0.050 1.061
O 2.339 -0.704 0.167
C 0.943 -0.536 0.251
C 0.540 0.827 -0.348
O 1.346 1.684 -0.655
N -0.816 0.961 -0.485
C -1.509 2.031 -1.039
C -0.924 3.256 -1.366
C -1.795 4.191 -1.890
N -1.496 5.477 -2.299
C -2.576 6.045 -2.732
S -4.053 5.130 -2.706
C -3.143 3.814 -2.033
N -3.647 2.634 -1.708
N -2.815 1.738 -1.206
C 0.428 -0.608 1.696
C 0.681 -1.966 2.362
C -0.594 -2.683 2.811
C -1.766 -2.669 1.827
C -1.457 -3.032 0.375
N -1.039 -1.902 -0.470
C 0.402 -1.692 -0.634
C 0.739 -1.456 -2.099
H 4.885 -1.066 0.463
H 5.243 0.495 1.214
H 4.626 0.431 -0.444
H 3.089 -0.380 2.065
H 2.815 1.086 1.097
H -1.367 0.115 -0.341
H 0.127 3.440 -1.221
H -2.588 7.058 -3.106
H 0.895 0.199 2.260
H -0.636 -0.382 1.689
H 1.243 -2.605 1.681
H 1.328 -1.838 3.231
H -0.339 -3.720 3.043
H -0.944 -2.242 3.747
H -2.260 -1.696 1.824
H -2.509 -3.378 2.200
H -2.374 -3.421 -0.069
H -0.716 -3.842 0.337
H -1.437 -2.039 -1.388
H 0.949 -2.578 -0.302
H 0.129 -0.653 -2.515
H 1.786 -1.184 -2.208
H 0.550 -2.362 -2.675

Harmonic vibrations (cm^-1): 24, 27, 41, 53, 78, 88, 97, 118, 126, 160, 166, 194, 204, 220, 235, 245, 256, 278, 287, 297, 308, 325, 341, 346, 382, 391, 425, 435, 447, 458, 501, 512, 517, 536, 549, 615, 654, 684, 692, 716, 734, 754, 771, 775, 786, 789, 831, 840, 861, 865, 871, 878, 887, 931, 940, 948, 956, 989, 993, 1005, 1023, 1072, 1085, 1103, 1113, 1118, 1133, 1150, 1163, 1167, 1172, 1180, 1185, 1192, 1210, 1223, 1245, 1257, 1263, 1294, 1312, 1316, 1319, 1325, 1352, 1354, 1364, 1370, 1392, 1396, 1402, 1408, 1410, 1413, 1436, 1451, 1483, 1489, 1490, 1492, 1496, 1505, 1506, 1508, 1512, 1513, 1519, 1525, 1550, 1592, 1624, 1753, 2975, 3008, 3025, 3029, 3036, 3038, 3047, 3054, 3060, 3071, 3079, 3082, 3091, 3094, 3106, 3120, 3127, 3137, 3144, 3216, 3255, 3396, 3543
Zero-point energy: 1029.3 kJ/mol
Entropy at 298.15 K (vibrations below 60 cm^-1 counted as 60): 648.6 J/(mol K)
Rotational constants (GHz): 0.400, 0.116, 0.099

### CP(C)[C@H]1CCC[C@H](/C=C\N2CCCCC2)C1, C15H28NP

45
CP(C)[C@H]1CCC[C@H](/C=C\N2CCCCC2)C1
C 0.115 -2.369 1.450
P -0.393 -3.087 -0.165
C -2.217 -3.093 0.080
C -0.153 -1.629 -1.282
C -0.419 -2.024 -2.737
C -0.069 -0.882 -3.687
C -0.803 0.401 -3.311
C -0.543 0.806 -1.856
C 0.891 1.243 -1.682
C 1.578 1.455 -0.549
N 1.103 1.381 0.771
C 2.162 1.485 1.768
C 1.641 1.113 3.145
C 0.457 1.994 3.525
C -0.609 1.930 2.439
C -0.016 2.268 1.081
C -0.931 -0.363 -0.934
H -0.455 -1.478 1.718
H 1.173 -2.108 1.412
H -0.021 -3.121 2.227
H -2.592 -2.156 0.492
H -2.717 -3.293 -0.867
H -2.471 -3.902 0.764
H 0.917 -1.406 -1.187
H -1.478 -2.278 -2.854
H 0.152 -2.919 -2.993
H 1.011 -0.711 -3.650
H -0.309 -1.159 -4.716
H -1.878 0.249 -3.445
H -0.510 1.216 -3.978
H -1.205 1.649 -1.630
H 1.464 1.380 -2.592
H 2.635 1.695 -0.638
H 2.571 2.509 1.793
H 2.969 0.814 1.475
H 1.331 0.066 3.132
H 2.446 1.212 3.875
H 0.798 3.028 3.632
H 0.046 1.691 4.488
H -1.425 2.621 2.657
H -1.033 0.923 2.400
H 0.323 3.316 1.078
H -0.770 2.171 0.305
H -0.763 -0.090 0.107
H -2.001 -0.549 -1.063

Harmonic vibrations (cm^-1): 30, 38, 51, 71, 82, 124, 155, 167, 170, 196, 213, 237, 245, 258, 277, 284, 297, 325, 356, 374, 398, 422, 436, 446, 456, 498, 550, 653, 683, 703, 724, 735, 758, 789, 818, 822, 840, 856, 862, 869, 876, 887, 902, 917, 931, 940, 953, 961, 978, 983, 1011, 1024, 1060, 1065, 1075, 1088, 1112, 1133, 1146, 1156, 1172, 1181, 1192, 1197, 1222, 1258, 1270, 1291, 1298, 1302, 1311, 1313, 1322, 1327, 1334, 1346, 1357, 1363, 1372, 1378, 1389, 1390, 1392, 1395, 1396, 1423, 1454, 1460, 1468, 1476, 1478, 1481, 1483, 1488, 1489, 1492, 1497, 1500, 1504, 1515, 1690, 2925, 2938, 2994, 2998, 3009, 3021, 3021, 3025, 3026, 3027, 3031, 3032, 3037, 3066, 3070, 3077, 3080, 3084, 3084, 3091, 3109, 3114, 3116, 3117, 3119, 3120, 3125, 3158
Zero-point energy: 1075.1 kJ/mol
Entropy at 298.15 K (vibrations below 60 cm^-1 counted as 60): 571.3 J/(mol K)
Rotational constants (GHz): 0.561, 0.304, 0.233

### CP(C)[C@H]1CCC[C@@H](/C=C/N2CCCCC2)C1, C15H28NP

45
CP(C)[C@H]1CCC[C@@H](/C=C/N2CCCCC2)C1
C -4.049 -1.420 1.845
P -4.412 -1.011 0.089
C -5.276 -2.571 -0.361
C -2.755 -1.341 -0.667
C -2.843 -1.301 -2.193
C -1.476 -1.516 -2.835
C -0.464 -0.495 -2.331
C -0.344 -0.523 -0.805
C 0.628 0.503 -0.308
C 1.808 0.177 0.244
N 2.812 1.043 0.639
C 2.489 2.459 0.650
C 3.638 3.267 1.254
C 4.968 2.623 0.889
C 5.070 1.242 1.552
C 3.681 0.619 1.721
C -1.725 -0.325 -0.170
H -4.992 -1.526 2.381
H -3.485 -2.350 1.937
H -3.488 -0.615 2.316
H -4.678 -3.451 -0.117
H -6.218 -2.623 0.185
H -5.511 -2.583 -1.424
H -2.436 -2.345 -0.357
H -3.236 -0.325 -2.497
H -3.546 -2.053 -2.554
H -1.561 -1.461 -3.922
H -1.121 -2.523 -2.595
H 0.517 -0.671 -2.775
H -0.776 0.510 -2.638
H 0.023 -1.516 -0.516
H 0.351 1.542 -0.448
H 2.062 -0.870 0.375
H 1.556 2.638 1.204
H 2.315 2.772 -0.383
H 3.541 3.307 2.341
H 3.579 4.293 0.895
H 5.804 3.252 1.191
H 5.020 2.516 -0.195
H 5.541 1.327 2.532
H 5.698 0.587 0.947
H 3.741 -0.468 1.705
H 3.252 0.898 2.694
H -1.624 -0.376 0.916
H -2.078 0.686 -0.408

Harmonic vibrations (cm^-1): 24, 34, 38, 68, 89, 102, 127, 147, 154, 190, 198, 205, 234, 240, 255, 276, 286, 303, 328, 332, 378, 406, 440, 460, 490, 496, 501, 569, 660, 689, 725, 763, 776, 802, 812, 825, 830, 858, 870, 872, 882, 893, 911, 933, 939, 954, 961, 964, 976, 980, 1022, 1056, 1063, 1090, 1098, 1116, 1122, 1126, 1144, 1151, 1170, 1192, 1204, 1224, 1242, 1246, 1276, 1291, 1296, 1302, 1305, 1313, 1323, 1327, 1329, 1345, 1355, 1368, 1371, 1372, 1378, 1379, 1382, 1389, 1395, 1412, 1428, 1465, 1471, 1475, 1483, 1485, 1487, 1490, 1492, 1501, 1504, 1506, 1514, 1527, 1703, 2956, 2958, 2975, 2990, 3004, 3012, 3013, 3019, 3020, 3021, 3035, 3042, 3045, 3050, 3070, 3071, 3072, 3076, 3083, 3095, 3096, 3104, 3107, 3108, 3129, 3130, 3146, 3158
Zero-point energy: 1073.9 kJ/mol
Entropy at 298.15 K (vibrations below 60 cm^-1 counted as 60): 585.6 J/(mol K)
Rotational constants (GHz): 0.954, 0.139, 0.130

### CP(C)[C@H]1CCC[C@@H](/C=C\N2CCCCC2)C1, C15H28NP

45
CP(C)[C@H]1CCC[C@@H](/C=C\N2CCCCC2)C1
C 0.857 -1.301 3.359
P -0.717 -0.430 3.749
C -1.674 -1.887 4.337
C -1.411 -0.267 2.041
C -2.871 0.188 2.083
C -3.434 0.375 0.678
C -2.589 1.348 -0.134
C -1.126 0.902 -0.205
C -0.322 1.896 -0.989
C 0.482 1.693 -2.049
N 0.865 0.502 -2.646
C 1.721 0.603 -3.815
C 3.208 0.683 -3.450
C 3.496 -0.195 -2.222
C 2.461 -1.309 -2.124
C 1.091 -0.693 -1.835
C -0.579 0.717 1.216
H 1.577 -0.608 2.927
H 0.698 -2.130 2.666
H 1.284 -1.691 4.282
H -1.236 -2.248 5.267
H -1.669 -2.698 3.606
H -2.704 -1.603 4.545
H -1.364 -1.255 1.563
H -3.479 -0.532 2.634
H -2.927 1.137 2.627
H -3.458 -0.594 0.169
H -4.466 0.727 0.734
H -2.630 2.340 0.328
H -2.987 1.452 -1.145
H -1.107 -0.068 -0.710
H -0.449 2.933 -0.697
H 0.881 2.570 -2.548
H 1.409 1.468 -4.399
H 1.540 -0.272 -4.442
H 3.490 1.716 -3.245
H 3.801 0.354 -4.305
H 3.431 0.410 -1.314
H 4.507 -0.597 -2.263
H 2.703 -2.009 -1.325
H 2.441 -1.885 -3.052
H 0.298 -1.431 -1.987
H 1.068 -0.392 -0.787
H -0.573 1.691 1.717
H 0.462 0.391 1.163

Harmonic vibrations (cm^-1): 22, 25, 36, 56, 81, 106, 115, 126, 162, 182, 200, 205, 238, 257, 273, 281, 309, 318, 328, 348, 393, 431, 442, 447, 492, 512, 549, 572, 687, 707, 725, 734, 762, 771, 796, 824, 826, 859, 863, 869, 878, 887, 910, 916, 942, 947, 957, 964, 969, 975, 1006, 1045, 1054, 1076, 1092, 1094, 1115, 1122, 1130, 1145, 1158, 1185, 1206, 1212, 1243, 1252, 1276, 1286, 1294, 1298, 1306, 1312, 1315, 1328, 1332, 1348, 1353, 1365, 1370, 1378, 1380, 1384, 1389, 1392, 1405, 1419, 1465, 1466, 1471, 1475, 1483, 1485, 1487, 1490, 1492, 1499, 1504, 1507, 1514, 1524, 1698, 2971, 3006, 3008, 3010, 3014, 3018, 3019, 3020, 3032, 3036, 3042, 3043, 3046, 3067, 3070, 3073, 3076, 3078, 3080, 3094, 3096, 3106, 3106, 3108, 3128, 3128, 3133, 3156
Zero-point energy: 1074.6 kJ/mol
Entropy at 298.15 K (vibrations below 60 cm^-1 counted as 60): 584.5 J/(mol K)
Rotational constants (GHz): 0.672, 0.208, 0.173